Conformers, computed (isolated molecules, atoms numbered as in the SMILES, hydrogens last, ±0.1 kcal/mol)

C[Si](C)(C)CSSCOc1ccccc1:

| conformer | shape | energy above the lowest (kcal/mol) |
| --- | --- | --- |
| 1 | C1-Si2-C5-S6 174°; Si2-C5-S6-S7 179°; C5-S6-S7-C8 94°; S6-S7-C8-O9 -99°; S7-C8-O9-C10 76° | 0.00 |
| 2 | C1-Si2-C5-S6 -64°; Si2-C5-S6-S7 151°; C5-S6-S7-C8 -84°; S6-S7-C8-O9 72°; S7-C8-O9-C10 -171° | 1.00 |
| 3 | C1-Si2-C5-S6 -66°; Si2-C5-S6-S7 156°; C5-S6-S7-C8 -86°; S6-S7-C8-O9 71°; S7-C8-O9-C10 -168° | 1.02 |
| 4 | C1-Si2-C5-S6 -177°; Si2-C5-S6-S7 -180°; C5-S6-S7-C8 -84°; S6-S7-C8-O9 74°; S7-C8-O9-C10 -178° | 1.36 |
| 5 | C1-Si2-C5-S6 -179°; Si2-C5-S6-S7 -178°; C5-S6-S7-C8 -85°; S6-S7-C8-O9 -68°; S7-C8-O9-C10 -72° | 1.79 |

CS[C@H]1CNC(N)(N)S[C@H](S(N)(=O)=O)C1:

| conformer | shape | energy above the lowest (kcal/mol) |
| --- | --- | --- |
| 1 | C1-S2-C3-C4 162°; N5-C6-N7-H23 -56°; N5-C6-N8-H25 56°; S9-C10-S11-N12 65°; C10-S11-N12-H28 133° | 0.00 |
| 2 | C1-S2-C3-C4 -179°; N5-C6-N7-H23 55°; N5-C6-N8-H25 180°; S9-C10-S11-N12 -55°; C10-S11-N12-H28 -127° | 1.66 |
| 3 | C1-S2-C3-C4 160°; N5-C6-N7-H23 176°; N5-C6-N8-H25 -56°; S9-C10-S11-N12 179°; C10-S11-N12-H28 -111° | 1.76 |
| 4 | C1-S2-C3-C4 53°; N5-C6-N7-H23 177°; N5-C6-N8-H25 -57°; S9-C10-S11-N12 65°; C10-S11-N12-H28 134° | 2.34 |
| 5 | C1-S2-C3-C4 74°; N5-C6-N7-H23 -68°; N5-C6-N8-H25 -177°; S9-C10-S11-N12 -179°; C10-S11-N12-H28 -120° | 3.04 |

CS[C@H]1CNC(N)(N)S[C@@H](S(N)(=O)=O)C1:

| conformer | shape | energy above the lowest (kcal/mol) |
| --- | --- | --- |
| 1 | C1-S2-C3-C4 69°; N5-C6-N7-H23 -172°; N5-C6-N8-H25 -171°; S9-C10-S11-N12 -23°; C10-S11-N12-H28 64°; hydrogen bond N5-H···O14 1.95 Å; hydrogen bond N12-H···N7 2.14 Å | 0.00 |
| 2 | C1-S2-C3-C4 71°; N5-C6-N7-H23 -78°; N5-C6-N8-H25 -169°; S9-C10-S11-N12 -58°; C10-S11-N12-H28 102°; hydrogen bond N7-H···O13 2.21 Å | 0.49 |
| 3 | C1-S2-C3-C4 -59°; N5-C6-N7-H23 153°; N5-C6-N8-H25 -55°; S9-C10-S11-N12 -65°; C10-S11-N12-H28 101° | 0.92 |
| 4 | C1-S2-C3-C4 70°; N5-C6-N7-H23 -65°; N5-C6-N8-H25 -66°; S9-C10-S11-N12 -56°; C10-S11-N12-H28 -131° | 2.02 |
| 5 | C1-S2-C3-C4 -69°; N5-C6-N7-H23 -66°; N5-C6-N8-H25 -67°; S9-C10-S11-N12 -56°; C10-S11-N12-H28 -132° | 2.04 |